**Calculated tautomers (gas phase, 298.15 K, ±1.5 to 3 kJ/mol)**

| tautomer A | tautomer B | ΔH (A to B) (kJ/mol) | ΔG (A to B) (kJ/mol) |
| --- | --- | --- | --- |
| CN(CN)S(=O)(=O)C1c2nn[nH]c2CC1C=NO | CN(CN)S(=O)(=O)C1c2n[nH]nc2CC1C=NO | -15.4 | -12.9 |
| CN(CN)S(=O)(=O)C1c2nn[nH]c2CC1CN=O | CN(CN)S(=O)(=O)C1c2n[nH]nc2CC1C=NO | -83.7 | -78.6 |
| CN(CN)S(=O)(=O)C1c2[nH]nnc2CC1C=NO | CN(CN)S(=O)(=O)C1c2n[nH]nc2CC1C=NO | -21.5 | -20.9 |
| CN(CN)S(=O)(=O)C1c2n[nH]nc2CC1CN=O | CN(CN)S(=O)(=O)C1c2n[nH]nc2CC1C=NO | -68.9 | -65.3 |
| C=C(O)Oc1cccnc1C(C)(C)C | CC(=O)Oc1cccnc1C(C)(C)C | -102.8 | -105.2 |
| COC(=O)C1C=CC2=NC(OC)=NC2=C1 | COC(=O)c1ccc2nc(OC)[nH]c2c1 | -140.0 | -139.3 |
| COC(=O)c1ccc2[nH]c(OC)nc2c1 | COC(=O)c1ccc2nc(OC)[nH]c2c1 | -1.2 | -0.9 |
| COC1=Nc2cc(=C(O)OC)ccc2=N1 | COC(=O)c1ccc2nc(OC)[nH]c2c1 | -167.8 | -167.6 |
| CNc1c[nH]c(C)n1 | CNc1cnc(C)[nH]1 | 13.2 | 14.1 |
| C=C1NC=C(NC)N1 | CNc1cnc(C)[nH]1 | -105.9 | -108.7 |